Geometry, computed (isolated molecules, Å, at the energy minimum)

N=C(Cc1ccco1)C(=O)O, C7H7NO3

Rotational constants (GHz): 3.303, 0.557, 0.531

18
N=C(Cc1ccco1)C(=O)O
N 1.4044 0.4421 -1.2382
C 0.1681 0.3069 -1.4947
C -0.9589 0.0555 -0.5265
C -0.4936 -0.1898 0.8581
C -0.4336 0.5774 1.9758
C 0.1656 -0.2345 2.9937
C 0.4274 -1.4282 2.4119
O 0.0375 -1.4218 1.1080
C -0.2228 0.4290 -2.9536
O -1.3596 0.3213 -3.3253
O 0.8015 0.6669 -3.7689
H 1.5999 0.3525 -0.2417
H -1.5492 -0.7829 -0.8976
H -1.6231 0.9200 -0.5475
H -0.7815 1.5914 2.0650
H 0.3659 0.0348 4.0149
H 0.8604 -2.3443 2.7670
H 1.5916 0.7036 -3.2004

N=C(Cc1cccs1)C(N)=O, C7H8N2OS

Rotational constants (GHz): 2.621, 0.475, 0.472

19
N=C(Cc1cccs1)C(N)=O
N 0.1216 0.8477 -1.5302
C -0.8766 0.3207 -0.9471
C -0.9001 -0.3531 0.4059
C 0.4141 -0.3178 1.1114
C 1.4085 -1.2574 1.0866
C 2.5575 -0.8749 1.8331
C 2.4165 0.3550 2.4078
S 0.8929 1.0462 2.0453
C -2.2132 0.3431 -1.6624
N -2.1907 0.9718 -2.8515
O -3.1959 -0.1772 -1.1642
H 0.9610 0.7685 -0.9546
H -1.6928 0.1069 0.9971
H -1.2174 -1.3867 0.2597
H 1.3136 -2.1931 0.5554
H 3.4405 -1.4845 1.9422
H 3.1189 0.8851 3.0278
H -1.3251 1.3668 -3.1728
H -3.0334 1.0327 -3.3898

N=C(Cc1cccs1)C1CCC1, C10H13NS

Rotational constants (GHz): 1.431, 0.532, 0.461

25
N=C(Cc1cccs1)C1CCC1
N -1.9877 -0.6720 -1.8595
C -1.0440 -0.2070 -1.1403
C 0.2340 0.2247 -1.8253
C 1.4590 -0.3837 -1.2138
C 2.4511 0.2424 -0.5119
C 3.4432 -0.6534 -0.0229
C 3.1809 -1.9489 -0.3608
S 1.7368 -2.0822 -1.2738
C -1.0823 -0.0320 0.3477
C -2.4177 -0.1082 1.1142
C -1.8899 1.0165 2.0338
C -0.8775 1.3914 0.9304
H -2.7893 -0.9083 -1.2738
H 0.1442 -0.0202 -2.8823
H 0.3280 1.3098 -1.7369
H 2.4656 1.3110 -0.3536
H 4.3069 -0.3501 0.5481
H 3.7601 -2.8270 -0.1315
H -0.3486 -0.7045 0.7985
H -2.6937 -1.0573 1.5670
H -3.2433 0.2520 0.4990
H -1.3834 0.6060 2.9054
H -2.5945 1.7787 2.3555
H -1.2869 2.1467 0.2588
H 0.1289 1.6758 1.2282

N=C(Cc1cccs1)[C@H]1CO1, C8H9NOS

Rotational constants (GHz): 1.787, 0.643, 0.593

20
N=C(Cc1cccs1)[C@H]1CO1
N 2.0142 0.7373 1.7100
C 1.3004 -0.1403 1.1316
C -0.0865 -0.4477 1.6347
C -1.1217 -0.1287 0.5940
C -1.5546 1.1085 0.2023
C -2.4974 1.0554 -0.8607
C -2.7598 -0.2233 -1.2629
S -1.8663 -1.3595 -0.3463
C 1.7389 -0.8912 -0.0847
C 1.9054 -0.1843 -1.3573
O 3.0358 -0.5718 -0.5712
H 2.9125 0.8028 1.2255
H -0.2538 0.1470 2.5303
H -0.1487 -1.5023 1.9119
H -1.2049 2.0206 0.6631
H -2.9629 1.9228 -1.3020
H -3.4349 -0.5552 -2.0327
H 1.4869 -1.9459 -0.1180
H 1.7114 0.8804 -1.3807
H 1.7859 -0.7244 -2.2867